Calculated positions (Å), a relaxed molecule. Atoms in the order of the SMILES, hydrogens last

CC(C)[C@H]1CC[C@@H](CC(=O)O)CC1

Bonds of each atom but hydrogen, with their lengths:
C1: C2 1.524, H14 1.090, H15 1.091, H16 1.090
C2: C1 1.524, C3 1.525, C4 1.536, H17 1.096
C3: C2 1.525, H18 1.090, H19 1.091, H20 1.091
C4: C2 1.536, C5 1.526, C13 1.540, H21 1.096
C5: C4 1.526, C6 1.534, H22 1.092, H23 1.092
C6: C5 1.534, C7 1.537, H24 1.093, H25 1.093
C7: C6 1.537, C8 1.519, C12 1.525, H26 1.092
C8: C7 1.519, C9 1.503, H27 1.091, H28 1.094
C9: C8 1.503, O10 1.203, O11 1.352
O10: C9 1.203
O11: C9 1.352, H29 0.966
C12: C7 1.525, C13 1.535, H30 1.095, H31 1.090
C13: C4 1.540, C12 1.535, H32 1.091, H33 1.092

Angles: C1–C2–C3 110°, C1–C2–C4 114°, C3–C2–C4 111°, C2–C4–C5 113°, C2–C4–C13 114°, C5–C4–C13 109°, C4–C5–C6 111°, C5–C6–C7 112°, C6–C7–C8 110°, C6–C7–C12 109°, C8–C7–C12 112°, C7–C8–C9 113°, C8–C9–O10 126°, C8–C9–O11 112°, O10–C9–O11 122°, C7–C12–C13 110°, C4–C13–C12 112°

C1: at (-2.701, 1.345, -1.610)
C2: at (-1.281, 1.872, -1.438)
C3: at (-0.612, 2.051, -2.797)
C4: at (-0.415, 1.019, -0.499)
C5: at (-1.030, 0.846, 0.887)
C6: at (0.001, 0.281, 1.873)
C7: at (0.995, -0.671, 1.188)
C8: at (1.571, -1.652, 2.195)
C9: at (2.763, -2.409, 1.679)
O10: at (3.423, -2.125, 0.714)
O11: at (3.048, -3.478, 2.456)
C12: at (0.303, -1.373, 0.025)
C13: at (-0.057, -0.364, -1.074)
H14: at (-3.268, 2.002, -2.269)
H15: at (-2.707, 0.350, -2.058)
H16: at (-3.233, 1.289, -0.660)
H17: at (-1.355, 2.860, -0.970)
H18: at (-1.168, 2.759, -3.412)
H19: at (0.408, 2.422, -2.689)
H20: at (-0.569, 1.105, -3.338)
H21: at (0.521, 1.574, -0.365)
H22: at (-1.882, 0.166, 0.816)
H23: at (-1.422, 1.797, 1.254)
H24: at (-0.516, -0.250, 2.676)
H25: at (0.554, 1.097, 2.345)
H26: at (1.826, -0.092, 0.779)
H27: at (0.820, -2.372, 2.522)
H28: at (1.904, -1.130, 3.097)
H29: at (3.839, -3.882, 2.077)
H30: at (-0.600, -1.862, 0.404)
H31: at (0.941, -2.156, -0.386)
H32: at (0.786, -0.263, -1.759)
H33: at (-0.891, -0.753, -1.662)